Conformers of Nc1cc(C#CC2CCC2)ncn1, calculated (gas phase, atoms numbered as in the SMILES, hydrogens last, from a machine-learned potential, ±0.1 kcal/mol)

| conformer | shape | energy above the lowest (kcal/mol) |
| --- | --- | --- |
| 1 | H14-N1-C2-C3 -166° | 0.00 |
| 2 | H14-N1-C2-C3 -22° | 0.61 |
| 3 | H14-N1-C2-C3 -166° | 0.87 |